# Conformers, calculated (gas phase, atoms numbered as in the SMILES, hydrogens last, ±0.4 kJ/mol)

## NC/C=N\CN

conformer: shape | ΔE (kJ/mol)
- 1: H7-N1-C2-C3 172°; N1-C2-C3-N4 175°; C3-N4-C5-N6 173°; N4-C5-N6-H14 57° | 0.00
- 2: H7-N1-C2-C3 58°; N1-C2-C3-N4 176°; C3-N4-C5-N6 178°; N4-C5-N6-H14 57° | 0.40
- 3: H7-N1-C2-C3 64°; N1-C2-C3-N4 67°; C3-N4-C5-N6 -98°; N4-C5-N6-H14 65° | 4.82
- 4: H7-N1-C2-C3 -62°; N1-C2-C3-N4 -62°; C3-N4-C5-N6 -150°; N4-C5-N6-H14 62° | 6.28
- 5: H7-N1-C2-C3 52°; N1-C2-C3-N4 -82°; C3-N4-C5-N6 84°; N4-C5-N6-H14 173° | 6.86

## NCc1cc(C2CC2)on1

- 1: H11-N1-C2-C3 -66°; N1-C2-C3-C4 -49°; C4-C5-C6-C7 144° | 0.00
- 2: H11-N1-C2-C3 57°; N1-C2-C3-C4 -178°; C4-C5-C6-C7 -1° | 3.84
- 3: H11-N1-C2-C3 -175°; N1-C2-C3-C4 48°; C4-C5-C6-C7 41° | 3.96
- 4: H11-N1-C2-C3 59°; N1-C2-C3-C4 -118°; C4-C5-C6-C7 -145° | 4.01

## O=S(=O)(c1ccncn1)[C@@H]1OCC[C@@H]2SCC[C@@H]21

- 1: O1-S2-C4-C5 -118°; O1-S2-C10-O11 -177°; S2 on C10 equatorial; S15 on C14 equatorial; C17 on C18 axial | 0.00
- 2: O1-S2-C4-C5 4°; O1-S2-C10-O11 -80°; S2 on C10 equatorial; S15 on C14 equatorial; C17 on C18 axial | 10.39

## O=S(=O)(c1ccncn1)[C@@H]1OCC[C@@H]2SCC[C@H]21

- 1: O1-S2-C4-C5 12°; O1-S2-C10-O11 62°; S2 on C10 equatorial; S15 on C14 equatorial; C17 on C18 equatorial | 0.00
- 2: O1-S2-C4-C5 136°; O1-S2-C10-O11 173°; S2 on C10 equatorial; S15 on C14 equatorial; C17 on C18 equatorial | 5.51
- 3: O1-S2-C4-C5 13°; O1-S2-C10-O11 57° | 7.51
- 4: O1-S2-C4-C5 153°; O1-S2-C10-O11 73°; S2 on C10 equatorial; S15 on C14 equatorial; C17 on C18 equatorial | 14.49